**Computed reaction enthalpies from bond strengths (isolated molecules, 298.15 K, bond dissociation enthalpies in kcal/mol, from a machine-learned potential, ±0.5 kcal/mol)**

CC(=O)N1CCOC(N)C1 + Cl -> NCl + CC(=O)N1CCOCC1; broken N-C in CC(=O)N1CCOC(N)C1 91.8, Cl-H in Cl 103.0; formed N-Cl in NCl 61.3, C-H in CC(=O)N1CCOCC1 97.5; ΔH 194.8 - 158.8 = 36.0 kcal/mol